## Electron affinities of radicals (computed, gas phase, 298.15 K, from a machine-learned potential, ±1.9 kJ/mol)

radical,anion,electron affinity (kJ/mol)
[O]C(=O)C1CCSCC1,O=C([O-])C1CCSCC1,344
O=C(O)[C]1CCSCC1,O=C(O)[C-]1CCSCC1,175
CC[C](Br)S(C)=O,CC[C-](Br)S(C)=O,190
[CH2]S(=O)C(Br)CC,[CH2-]S(=O)C(Br)CC,192